Reaction enthalpies from bond strengths (calculated, gas phase, 298.15 K, bond dissociation enthalpies in kJ/mol, ±1.8 kJ/mol)

CC#CCCl + CCl (chloromethane) → CC (ethane) + ClC#CCCl; broken C-C in CC#CCCl 530.6, C-Cl in CCl (chloromethane) 349.7; formed C-C in CC (ethane) 376.5, C-Cl in ClC#CCCl 461.2; ΔH 880.3 - 837.7 = 42.6 kJ/mol

CC#CCF + CCl (chloromethane) → C (methane) + FCC#CCCl; broken H-C in CC#CCF 382.6, C-Cl in CCl (chloromethane) 349.7; formed H-C in C (methane) 438.0, C-Cl in FCC#CCCl 290.4; ΔH 732.3 - 728.4 = 3.9 kJ/mol